Calculated positions (Å) and forces (eV/Å, ±0.009), a distorted molecule. Atoms in the order of the SMILES, hydrogens last

C=C/C=C/N(C)C[C@@H]1CO1

Energy above the relaxed shape: 10.103 eV

23
positions, forces
C 1.869 -3.747 0.875 2.805 -3.564 3.108
C 1.255 -2.694 1.389 -2.970 1.019 -8.872
C 0.437 -1.814 0.327 2.146 -1.462 7.635
C -0.185 -0.719 0.822 7.500 -11.059 -0.026
N -0.802 -0.051 0.090 -10.369 14.042 -10.802
C -1.278 -0.165 -1.441 7.665 -6.286 1.176
C -0.832 1.478 0.397 -10.256 -3.273 -1.355
C -0.044 2.427 -0.205 6.498 -7.689 2.089
C -0.028 3.587 -0.782 -3.411 16.360 9.128
O -0.116 2.772 -1.668 -0.067 -6.509 -6.424
H 2.404 -4.247 1.843 -0.612 0.356 -2.803
H 1.996 -4.330 -0.124 -0.779 1.759 1.893
H 1.359 -2.345 2.307 0.364 1.136 4.061
H 0.540 -2.085 -0.622 0.035 -0.962 -3.821
H -0.054 -0.528 1.749 0.601 1.754 6.281
H -1.876 0.546 -1.860 -1.554 1.933 -0.212
H -1.418 -1.284 -1.800 -0.929 2.071 1.543
H -0.169 -0.220 -1.959 -2.415 1.186 0.630
H -1.156 1.549 1.392 0.883 0.469 1.877
H -2.107 1.692 0.018 3.203 -0.074 0.634
H 0.958 2.075 0.135 0.317 0.292 -1.187
H -1.075 4.120 -0.162 1.499 -0.396 -2.697
H 0.728 4.363 -0.418 -0.155 -1.105 -1.856

Bond to hydrogen, length, relaxed length, force on H away from its neighbour:
C1–H11 1.214 1.079 -2.652
C1–H12 1.164 1.081 -2.592
C2–H13 0.988 1.085 4.215
C3–H14 0.992 1.082 3.921
C4–H15 0.955 1.084 6.527
C6–H16 1.019 1.087 2.348
C6–H17 1.183 1.089 -2.316
C6–H18 1.225 1.095 -2.505
C7–H19 1.049 1.092 1.540
C7–H20 1.347 1.092 -3.221
C8–H21 1.115 1.085 -0.169
C9–H22 1.328 1.083 -2.599
C9–H23 1.143 1.082 -1.444